## Conformers, calculated (isolated molecules, atoms numbered as in the SMILES, hydrogens last, ±0.004 eV)

### O/N=C(/OC(F)(F)F)c1ccc2cnsc2c1

conformer: shape, energy above the lowest (eV)
1: H18-O1-N2-C3 176°; N2-C3-O4-C5 8°; C3-O4-C5-F6 176°; N2-C3-C9-C10 -148°, 0.000
2: H18-O1-N2-C3 176°; N2-C3-O4-C5 8°; C3-O4-C5-F6 176°; N2-C3-C9-C10 34°, 0.005
3: H18-O1-N2-C3 176°; N2-C3-O4-C5 -93°; C3-O4-C5-F6 -54°; N2-C3-C9-C10 -150°, 0.041

### O/N=C(\OC(F)(F)F)c1ccc2cnsc2c1

1: H18-O1-N2-C3 -179°; N2-C3-O4-C5 -95°; C3-O4-C5-F6 -74°; N2-C3-C9-C10 15°, 0.000
2: H18-O1-N2-C3 179°; N2-C3-O4-C5 -71°; C3-O4-C5-F6 -127°; N2-C3-C9-C10 -1°, 0.000
3: H18-O1-N2-C3 179°; N2-C3-O4-C5 98°; C3-O4-C5-F6 -170°; N2-C3-C9-C10 158°, 0.019
4: H18-O1-N2-C3 -179°; N2-C3-O4-C5 70°; C3-O4-C5-F6 127°; N2-C3-C9-C10 -173°, 0.030

### CC(=O)OCC(=O)O[C@H](C)C[Si](C)(C)C

1: C1-C2-O4-C5 174°; C2-O4-C5-C6 -67°; O4-C5-C6-O7 -20°; C5-C6-O8-C9 179°; C6-O8-C9-C10 -90°, 0.000
2: C1-C2-O4-C5 174°; C2-O4-C5-C6 -71°; O4-C5-C6-O7 -7°; C5-C6-O8-C9 -177°; C6-O8-C9-C10 -159°, 0.047
3: C1-C2-O4-C5 -177°; C2-O4-C5-C6 71°; O4-C5-C6-O7 10°; C5-C6-O8-C9 179°; C6-O8-C9-C10 -127°, 0.050
4: C1-C2-O4-C5 -175°; C2-O4-C5-C6 71°; O4-C5-C6-O7 9°; C5-C6-O8-C9 -178°; C6-O8-C9-C10 -157°, 0.056
5: C1-C2-O4-C5 174°; C2-O4-C5-C6 -71°; O4-C5-C6-O7 -8°; C5-C6-O8-C9 -180°; C6-O8-C9-C10 -82°, 0.064

### C[C@H]1NC[C@@H](N(C)C)N1

1: C4-C5-N6-C7 -57°, 0.000
2: C4-C5-N6-C7 -176°, 0.027
3: C4-C5-N6-C7 47°, 0.032
4: C4-C5-N6-C7 -169°, 0.032
5: C4-C5-N6-C7 57°, 0.104

### COC[C@H]1CC[C@H]1CCO

1: C1-O2-C3-C4 -176°; O2-C3-C4-C5 -174°; C6-C7-C8-C9 -176°; C7-C8-C9-O10 -175°; C8-C9-O10-H26 67°, 0.000
2: C1-O2-C3-C4 179°; O2-C3-C4-C5 -44°; C6-C7-C8-C9 -67°; C7-C8-C9-O10 -64°; C8-C9-O10-H26 178°, 0.015
3: C1-O2-C3-C4 179°; O2-C3-C4-C5 -174°; C6-C7-C8-C9 -68°; C7-C8-C9-O10 176°; C8-C9-O10-H26 58°, 0.021
4: C1-O2-C3-C4 -179°; O2-C3-C4-C5 74°; C6-C7-C8-C9 -68°; C7-C8-C9-O10 177°; C8-C9-O10-H26 60°, 0.042
5: C1-O2-C3-C4 180°; O2-C3-C4-C5 72°; C6-C7-C8-C9 180°; C7-C8-C9-O10 63°; C8-C9-O10-H26 63°, 0.044

### CC(=O)O[C@H]1C[C@H]1/C=C/Oc1ccccc1

1: C1-C2-O4-C5 173°; C2-O4-C5-C6 -150°; C6-C7-C8-C9 174°; C8-C9-O10-C11 140°; C9-O10-C11-C12 160°, 0.000
2: C1-C2-O4-C5 176°; C2-O4-C5-C6 -153°; C6-C7-C8-C9 -150°; C8-C9-O10-C11 12°; C9-O10-C11-C12 -107°, 0.026
3: C1-C2-O4-C5 175°; C2-O4-C5-C6 -149°; C6-C7-C8-C9 -18°; C8-C9-O10-C11 150°; C9-O10-C11-C12 -27°, 0.046
4: C1-C2-O4-C5 -179°; C2-O4-C5-C6 90°; C6-C7-C8-C9 -146°; C8-C9-O10-C11 3°; C9-O10-C11-C12 82°, 0.090